Calculated positions (Å), relaxed molecules. Atoms in the order of the SMILES, hydrogens last

CC(=O)N/C=C/C=C\B(O)O

atom,x (Å),y (Å),z (Å)
C1,-0.94,2.20,3.62
C2,-1.51,1.39,2.49
O3,-2.69,1.12,2.41
N4,-0.60,0.97,1.55
C5,-0.96,0.18,0.47
C6,-0.08,-0.27,-0.45
C7,-0.53,-1.10,-1.54
C8,0.24,-1.63,-2.52
B9,1.78,-1.48,-2.70
O10,2.44,-2.11,-3.72
O11,2.54,-0.72,-1.85
H12,0.09,2.51,3.45
H13,-1.56,3.08,3.77
H14,-0.98,1.60,4.53
H15,0.36,1.22,1.66
H16,-2.02,-0.04,0.43
H17,0.97,-0.03,-0.38
H18,-1.60,-1.30,-1.56
H19,-0.29,-2.23,-3.26
H20,1.87,-2.63,-4.28
H21,3.46,-0.75,-2.11

Double bonds: C2=O3, C5=C6, C7=C8

CN(C)[C@H]1CC[C@@H]1c1ccncc1

atom,x (Å),y (Å),z (Å)
C1,0.21,-2.75,-1.80
N2,-0.04,-1.99,-0.59
C3,1.13,-2.00,0.26
C4,-0.41,-0.64,-0.93
C5,-1.74,-0.42,-1.67
C6,-1.96,0.84,-0.80
C7,-0.95,0.26,0.22
C8,-0.04,1.19,0.95
C9,0.01,1.21,2.34
C10,0.88,2.09,2.98
N11,1.68,2.94,2.34
C12,1.63,2.92,1.01
C13,0.80,2.08,0.28
H14,-0.68,-2.75,-2.43
H15,1.05,-2.34,-2.38
H16,0.44,-3.78,-1.54
H17,1.38,-3.03,0.53
H18,0.94,-1.44,1.18
H19,2.01,-1.55,-0.23
H20,0.41,-0.11,-1.45
H21,-2.44,-1.21,-1.40
H22,-1.71,-0.30,-2.75
H23,-2.96,1.05,-0.44
H24,-1.56,1.73,-1.28
H25,-1.48,-0.39,0.93
H26,-0.61,0.55,2.92
H27,0.92,2.12,4.06
H28,2.28,3.61,0.50
H29,0.82,2.12,-0.80

Aromatic bonds: C8:C9, C8:C13, C9:C10, C10:N11, N11:C12, C12:C13